# Bond lengths and angles, calculated (isolated molecules, atoms numbered as in the SMILES, hydrogens last)

## C[C@@H](CN)OC(=O)[C@H](C[C@H](C)[C@H]1CC[C@@](Cl)(Br)[C@H]1C)c1cc[nH]n1

bond      length (Å)
C1-C2     1.508
C2-C3     1.521
C3-N4     1.461
C2-O5     1.447
O5-C6     1.339
C6=O7     1.207
C6-C8     1.515
C8-C9     1.534
C9-C10    1.529
C10-C11   1.527
C10-C12   1.528
C12-C13   1.548
C13-C14   1.543
C14-C15   1.525
C15-Cl16  1.793
C15-Br17  1.948
C15-C18   1.534
C18-C19   1.525
C8-C20    1.502
C20:C21   1.412
C21:C22   1.376
C22:N23   1.350
N23:N24   1.345
C18-C12   1.547
N24:C20   1.330
C1-H25    1.087
C1-H26    1.090
C1-H27    1.088
C2-H28    1.090
C3-H29    1.091
C3-H30    1.093
N4-H31    1.010
N4-H32    1.012
C8-H33    1.090
C9-H34    1.093
C9-H35    1.090
C10-H36   1.096
C11-H37   1.091
C11-H38   1.089
C11-H39   1.090
C12-H40   1.093
C13-H41   1.088
C13-H42   1.091
C14-H43   1.089
C14-H44   1.086
C18-H45   1.089
C19-H46   1.087
C19-H47   1.091
C19-H48   1.088
C21-H49   1.075
C22-H50   1.075
N23-H51   1.002

angle       value (degrees)
C1-C2-C3    113.2
C1-C2-O5    106.5
C3-C2-O5    108.9
C2-C3-N4    109.1
C2-O5-C6    116.4
O5-C6-O7    124.2
O5-C6-C8    111.4
O7-C6-C8    124.3
C6-C8-C9    112.1
C6-C8-C20   107.5
C9-C8-C20   110.7
C8-C9-C10   114.5
C9-C10-C11  111.9
C9-C10-C12  110.0

## C[C@@H]1[C@H]([C@@H](C)C[C@H](C(=O)O[C@@H](C)CN)c2cc[nH]n2)CC[C@@]1(Cl)Br

bond      length (Å)
C1-C2     1.527
C2-C3     1.545
C3-C4     1.529
C4-C5     1.526
C4-C6     1.530
C6-C7     1.535
C7-C8     1.515
C8=O9     1.204
C8-O10    1.347
O10-C11   1.447
C11-C12   1.512
C11-C13   1.518
C13-N14   1.456
C7-C15    1.499
C15:C16   1.413
C16:C17   1.375
C17:N18   1.350
N18:N19   1.344
C3-C20    1.550
C20-C21   1.541
C21-C22   1.524
C22-Cl23  1.774
C22-Br24  1.967
C22-C2    1.534
N19:C15   1.330
C1-H25    1.091
C1-H26    1.089
C1-H27    1.087
C2-H28    1.089
C3-H29    1.093
C4-H30    1.096
C5-H31    1.092
C5-H32    1.089
C5-H33    1.089
C6-H34    1.094
C6-H35    1.090
C7-H36    1.088
C11-H37   1.090
C12-H38   1.090
C12-H39   1.088
C12-H40   1.090
C13-H41   1.091
C13-H42   1.092
N14-H43   1.013
N14-H44   1.012
C16-H45   1.074
C17-H46   1.075
N18-H47   1.002
C20-H48   1.088
C20-H49   1.091
C21-H50   1.090
C21-H51   1.086

angle      value (degrees)
C1-C2-C3   112.8
C1-C2-C22  111.4
C3-C2-C22  101.0
C2-C3-C4   115.6
C2-C3-C20  104.2
C4-C3-C20  114.9
C3-C4-C5   110.8
C3-C4-C6   109.7
C5-C4-C6   111.4
C4-C6-C7   114.4
C6-C7-C8   111.7
C6-C7-C15  111.1
C8-C7-C15  110.5
C7-C8-O9   124.7